# Reaction enthalpies from bond strengths, computed (isolated molecules, 298.15 K, bond dissociation enthalpies in kcal/mol, machine-learned potential, ±0.6 kcal/mol)

O=S(=O)(CCc1ccccc1)NCCl + methane, C → CS(=O)(=O)NCCl + ethylbenzene, CCc1ccccc1: ΔH 5.9 kcal/mol
  broken: S-C in O=S(=O)(CCc1ccccc1)NCCl 78.9, C-H in methane, C 104.7
  formed: S-C in CS(=O)(=O)NCCl 75.9, C-H in ethylbenzene, CCc1ccccc1 101.8